Computed conformers (isolated molecules, atoms numbered as in the SMILES, hydrogens last, machine-learned potential, ±0.1 kcal/mol)

NNC(=O)N[SiH3]:

conformer: shape, relative energy (kcal/mol)
- 1: H7-N1-N2-C3 103°; N1-N2-C3-O4 -166°; N2-C3-N5-Si6 177°, 0.00
- 2: H7-N1-N2-C3 -87°; N1-N2-C3-O4 11°; N2-C3-N5-Si6 -178°, 0.74
- 3: H7-N1-N2-C3 92°; N1-N2-C3-O4 -8°; N2-C3-N5-Si6 21°, 2.36
- 4: H7-N1-N2-C3 79°; N1-N2-C3-O4 165°; N2-C3-N5-Si6 -177°, 2.72
- 5: H7-N1-N2-C3 -32°; N1-N2-C3-O4 153°; N2-C3-N5-Si6 -27°, 6.06

NNC(=O)Nc1ccccc1:

- 1: H12-N1-N2-C3 139°; N1-N2-C3-O4 164°; N2-C3-N5-C6 -176°; C3-N5-C6-C7 -179°, 0.00
- 2: H12-N1-N2-C3 92°; N1-N2-C3-O4 -9°; N2-C3-N5-C6 -180°; C3-N5-C6-C7 -172°, 1.48
- 3: H12-N1-N2-C3 -90°; N1-N2-C3-O4 12°; N2-C3-N5-C6 4°; C3-N5-C6-C7 135°, 1.91
- 4: H12-N1-N2-C3 41°; N1-N2-C3-O4 -161°; N2-C3-N5-C6 178°; C3-N5-C6-C7 0°, 3.60
- 5: H12-N1-N2-C3 32°; N1-N2-C3-O4 -147°; N2-C3-N5-C6 40°; C3-N5-C6-C7 -165°, 5.08